Heats of reaction (computed, gas phase, 298.15 K, machine-learned potential, ±0.7 kcal/mol)

| reaction | type | reaction enthalpy (kcal/mol) | Gibbs energy of reaction (kcal/mol) |
| --- | --- | --- | --- |
| C=Cc1cccc(CCC)c1 + bromine (BrBr) -> CCCc1cccc(C(Br)CBr)c1 | addition of bromine to the C=C bond | -27.1 | -15.1 |